Calculated reaction thermochemistry (isolated molecules, 298.15 K, from a machine-learned potential, ±0.03 eV):

reaction,type,ΔH (eV),ΔG (eV)
CCCC(CO)c1ccc(N)cc1 + C = CCCC + Nc1ccc(CCO)cc1,exchange of groups with methane,0.185,0.098
CCCC(N)CO + ClCl = CC(Cl)CC(N)CO + Cl,chlorination of a saturated carbon,-1.386,-1.338
CN(C)CC(CN)CO + C = CC(CO)CN(C)C + CN,exchange of groups with methane,0.203,0.094